Enthalpies of isomers, computed (gas phase, 298.15 K)

C7H10O (±0.008 eV):

isomer	ΔH relative to the lowest isomer listed (eV)
C#C[C@@H]1CC[C@@H](O)C1	0.016
C#C[C@@H]1CC[C@H](O)C1	0.000

C13H15NO3 (±0.012 eV):

isomer	ΔH relative to the lowest isomer listed (eV)
CC(C)[C@@H](C=O)/C=C\c1ccc([N+](=O)[O-])cc1	0.036
CC(C)[C@@H](C=O)/C=C/c1ccc([N+](=O)[O-])cc1	0.000

C10H19NO4S (±0.011 eV):

isomer	ΔH relative to the lowest isomer listed (eV)
CC(C)(CS(C)(=O)=O)[C@@H]1CCO[C@@H]1C(N)=O	0.192
CC(C)(CS(C)(=O)=O)[C@@H]1CCO[C@H]1C(N)=O	0.000

C7H11NOS (±0.02 eV):

isomer	ΔH relative to the lowest isomer listed (eV)
C#CCCC(=N)OCSC	2.156
C[S@@](=O)/C=C/C=C/C=C/N	2.020
COc1cscc1N(C)C	1.243
C=C(C)/C=N/C(=O)CSC	0.799
CCCC(=S)OCCC#N	0.582
C=C[C@@H]1CC(=O)N(SC)C1	0.573
NC[C@@H](O)Cc1cccs1	0.238
CC(C)c1nc(CO)cs1	0.000